# Calculated geometry (gas phase, Å, at the energy minimum)

## OB(O)CS[C@@H]1C[C@]2(Oc3ncco3)CCCC[C@H]2N1, C12H19BN2O4S

Rotational constants (GHz): 0.481, 0.211, 0.184

39
OB(O)CS[C@@H]1C[C@]2(Oc3ncco3)CCCC[C@H]2N1
H 0.9051 1.2713 -1.4388
C 0.9931 -0.7795 2.5109
H 3.3147 4.1738 0.5310
H -0.5875 -1.6695 3.6813
H -2.3707 -1.4912 1.9075
H -2.4162 -2.0158 -3.7123
C 1.4155 4.3776 1.5925
O -0.1059 1.4319 1.0339
H -1.7182 0.0884 2.3450
H 0.9052 0.1720 3.0401
C -1.7300 -1.6434 -2.9475
H 1.3062 5.3276 2.0767
H 1.5595 -1.4521 0.5332
H -2.2048 -1.8529 -1.9883
H -1.4242 1.7422 -1.4999
C 0.7754 2.4121 1.0330
C -1.0405 -0.6456 0.4500
H 2.2946 0.0822 0.9886
H -0.1875 -2.5544 2.2219
H 1.7905 -1.3382 3.0012
C 1.3829 -0.5077 1.0545
C -0.3248 -1.5489 2.6301
N 1.9395 2.5040 0.4804
C 0.2747 0.4365 -1.1476
C -1.2136 0.6730 -1.4900
B -0.3347 -2.3534 -3.1426
C -1.4755 -0.8693 1.8804
H -0.7870 -1.6213 0.0168
O 0.3689 3.4896 1.7270
H 0.6577 -0.4607 -1.6329
H -2.5289 0.6965 0.0754
N -1.9986 0.0068 -0.4389
H 0.4280 -0.8903 -4.1225
H 0.7154 -3.9462 -2.8226
O 0.6778 -1.7815 -3.8498
C 0.2363 0.1863 0.3491
C 2.3624 3.7867 0.8430
O -0.1478 -3.5893 -2.6010
S -1.7070 0.1530 -3.1688

## N[N@@]1C[C@@H]1C=O, C3H6N2O

Rotational constants (GHz): 10.001, 2.139, 1.938

12
N[N@@]1C[C@@H]1C=O
C -0.2138 -0.5421 -0.3400
O -1.8237 -1.2902 -1.9133
C 1.0756 0.1959 -0.3991
C -1.1977 -0.3766 -1.4329
H -1.3172 0.6605 -1.7930
N 0.0110 0.6721 0.4716
H -0.6132 0.2903 2.3034
H 0.7996 1.0555 2.2359
N 0.2903 0.2710 1.8408
H 1.2917 0.8354 -1.2422
H -0.2167 -1.4858 0.1860
H 1.9141 -0.2859 0.0828

## NS(=O)(=O)[C@@]1(F)CC[C@H](O)N[C@@]1(O)C#Cc1ccccc1, C13H15FN2O4S

Rotational constants (GHz): 0.410, 0.200, 0.156

36
NS(=O)(=O)[C@@]1(F)CC[C@H](O)N[C@@]1(O)C#Cc1ccccc1
H -0.1802 -3.6111 0.2458
O 0.6375 -2.8455 -2.8901
N -0.0015 -3.8072 -0.7313
C 1.7367 -0.2543 -1.7406
H -3.0522 -0.0357 -0.6992
H -5.5209 3.1513 0.7740
O -1.0838 -1.7215 -1.4924
C -3.5887 2.9615 1.6879
H 1.8380 1.6381 0.3273
C -0.9875 0.4211 0.8642
H 3.8224 -0.0541 -1.2356
S 0.1286 -2.4550 -1.6190
O 1.1630 -2.1823 1.4525
C -4.5938 2.5966 0.7978
F 2.5587 -2.2997 -0.8554
H 1.9362 -0.6065 -2.7508
C -4.4059 1.5188 -0.0627
H -5.1862 1.2357 -0.7544
H 0.7920 -4.4179 -0.8668
C -0.0115 -0.2857 0.7847
H 0.8313 0.3542 -1.7674
H 3.0633 1.4471 -1.7748
C -2.3958 2.2517 1.7214
H 4.5020 0.9756 0.8306
C 1.4593 -1.4539 -0.8584
H 2.2624 -0.0144 2.0017
N 2.4087 -0.2830 1.0334
H 2.0578 -2.5435 1.4564
H -1.6103 2.5271 2.4104
O 3.7627 1.5912 0.8370
C 1.2322 -1.0435 0.6239
H -3.7336 3.7987 2.3555
C -3.2170 0.8031 -0.0372
C -2.2056 1.1687 0.8588
C 2.6705 0.9300 0.2587
C 2.9109 0.5445 -1.1859

## CC(=O)N[C@@H]1C=CCC[C@@H]1[SiH3], C8H15NOSi

Rotational constants (GHz): 1.355, 0.740, 0.559

26
CC(=O)N[C@@H]1C=CCC[C@@H]1[SiH3]
H 0.2821 -3.6059 -1.0984
C -1.8798 1.3200 0.3914
C -0.5374 -1.6863 -1.1214
H 1.5335 0.0944 -1.6476
H 2.7544 -0.4351 0.5256
H 0.9308 2.9522 -1.2213
H 0.7190 2.3254 1.1172
H 1.1933 -0.7661 1.2490
O -1.7233 2.2025 -0.4378
H 2.5299 -2.2376 -1.0593
C 1.0523 0.2073 -0.6668
H -2.8919 0.5940 2.1785
H -2.2673 2.2520 2.2527
C 0.4389 -2.5596 -0.8650
H -3.7041 1.9078 1.2988
C 1.7390 -0.7633 0.3005
H -1.4812 -2.0314 -1.5265
N -1.2627 0.1170 0.2794
H 2.8172 2.1217 0.0037
H 2.0501 -2.8985 0.4846
C 1.7644 -2.1728 -0.2794
H -1.4255 -0.5881 0.9746
C -2.7423 1.5108 1.6125
C -0.4135 -0.2094 -0.8618
H -0.8267 0.3456 -1.7052
Si 1.3509 2.0034 -0.1781

## CC(=O)N[C@@H]1C=CCC[C@H]1[SiH3], C8H15NOSi

Rotational constants (GHz): 1.434, 0.690, 0.512

26
CC(=O)N[C@@H]1C=CCC[C@H]1[SiH3]
H -3.3689 -0.6949 0.6751
H 1.4079 -3.1279 2.4710
Si -2.0221 -1.1731 0.2875
C 1.3412 -1.9395 0.7207
H 0.4860 -0.6605 -1.2444
N 1.2191 -0.5879 0.6484
C -1.6110 1.2610 -1.0809
C 1.2056 1.3092 -0.8426
H -1.2013 3.2373 -0.3125
H 1.1870 3.3112 -1.4301
H -1.5471 0.7626 -2.0527
H 2.4375 -1.6861 2.5877
H 2.9215 -3.0648 1.5793
H 2.2862 1.2436 -0.8922
H -2.6713 1.4098 -0.8710
C 2.0790 -2.4697 1.9237
H -2.1418 -1.9686 -0.9487
C 0.5897 2.4510 -1.1535
C -0.9019 2.6091 -1.1571
O 0.8795 -2.6802 -0.1316
C 0.4801 0.0600 -0.4221
C -0.9702 0.3591 -0.0188
H -0.9362 0.9204 0.9248
H 1.5544 -0.0253 1.4096
H -1.4964 -2.0042 1.3865
H -1.2066 3.1482 -2.0561